# Computed reaction thermochemistry (gas phase, 298.15 K, ±0.5 to 1 kcal/mol)

| reaction | type | reaction enthalpy (kcal/mol) | ΔG (kcal/mol) |
| --- | --- | --- | --- |
| O=CCCC(=O)C(F)F + C (methane) ⇌ CC(=O)C(F)F + CCC=O (propanal) | exchange of groups with methane | 2.3 | -0.8 |
| O=CCCC(=O)C(F)F + NO (hydroxylamine) ⇌ O=C(CCC=NO)C(F)F + O (water) | oxime formation | -12.4 | -11.0 |
| O=CCCC(=O)C(F)F + O (water) ⇌ O=C(CCC(O)O)C(F)F | hydration of the carbonyl group | -7.0 | 3.8 |
| O=CCCC(=O)C(F)F + ClCl (chlorine) ⇌ O=CC(Cl)CC(=O)C(F)F + Cl (hydrogen chloride) | chlorination of a saturated carbon | -26.7 | -26.4 |
| O=CCCC(=O)C(F)F + CN (methylamine) ⇌ CN=CCCC(=O)C(F)F + O (water) | imine formation with methylamine | -6.1 | -4.5 |
| O=CCCC(=O)C(F)F + C (methane) ⇌ CC=O (acetaldehyde) + CCC(=O)C(F)F | exchange of groups with methane | 2.3 | -0.6 |
| O=CCCC(=O)C(F)F + O (water) ⇌ O=CCCC(O)(O)C(F)F | hydration of the carbonyl group | -11.7 | 0.7 |
| O=CCCC(=O)C(F)F + OO (hydrogen peroxide) ⇌ O=C(O)CCC(=O)C(F)F + O (water) | oxidation of the C(=O)-H group with hydrogen peroxide | -89.0 | -87.9 |
| O=CCCC(=O)C=O + O (water) ⇌ O=CCCC(O)(O)C=O | hydration of the carbonyl group | -8.7 | 3.5 |
| O=CCCC(=O)C=O + CN (methylamine) ⇌ CN=CCCC(=O)C=O + O (water) | imine formation with methylamine | -6.1 | -4.4 |
| O=CCCC(=O)C=O + [H][H] (hydrogen) ⇌ O=CCCC(O)C=O | hydrogenation of the C=O bond | -19.6 | -10.2 |
| O=CCCC(=O)C=O + ClCl (chlorine) ⇌ O=CC(=O)CC(Cl)C=O + Cl (hydrogen chloride) | chlorination of a saturated carbon | -26.4 | -25.9 |
| O=CCCC(=O)C=O + C (methane) ⇌ C=O (formaldehyde) + CCCC(=O)C=O | exchange of groups with methane | 11.6 | 9.8 |
| O=CCCC(=O)C=O + NO (hydroxylamine) ⇌ O=CC(=O)CCC=NO + O (water) | oxime formation | -11.6 | -10.1 |
| O=CCCC(=O)C=O + ClCl (chlorine) ⇌ O=CCC(Cl)C(=O)C=O + Cl (hydrogen chloride) | chlorination of a saturated carbon | -25.6 | -24.9 |
| O=CCCC(=O)C=O + C (methane) ⇌ CC(=O)C=O + CCC=O (propanal) | exchange of groups with methane | 3.1 | 0.3 |
| O=CCCC(=O)S + NO (hydroxylamine) ⇌ O=C(S)CCC=NO + O (water) | oxime formation | -12.4 | -10.8 |
| O=CCCC(=O)S + ClCl (chlorine) ⇌ O=CCC(Cl)C(=O)S + Cl (hydrogen chloride) | chlorination of a saturated carbon | -25.3 | -24.7 |
| O=CCCC(=O)S + [H][H] (hydrogen) ⇌ O=C(S)CCCO | hydrogenation of the C=O bond | -16.8 | -7.7 |
| O=CCCC(=O)S + ClCl (chlorine) ⇌ O=CC(Cl)CC(=O)S + Cl (hydrogen chloride) | chlorination of a saturated carbon | -26.6 | -26.1 |
| O=CCCC(=O)S + CN (methylamine) ⇌ CN=CCCC(=O)S + O (water) | imine formation with methylamine | -5.5 | -4.0 |
| O=CCCC(=O)S + O (water) ⇌ O=C(S)CCC(O)O | hydration of the carbonyl group | -8.2 | 3.9 |
| O=CCCC(=O)S + C (methane) ⇌ CC=O (acetaldehyde) + CCC(=O)S | exchange of groups with methane | 2.9 | 0.3 |
| O=CCCC(=O)S + CO (methanol) ⇌ COC(O)CCC(=O)S | addition of methanol to the carbonyl group | -12.3 | 0.9 |
| O=CCCC(=O)c1ccc(C(F)(F)F)cc1 + NO (hydroxylamine) ⇌ O=CCCC(=NO)c1ccc(C(F)(F)F)cc1 + O (water) | oxime formation | -9.1 | -7.2 |
| O=CCCC(=O)c1ccc(C(F)(F)F)cc1 + NO (hydroxylamine) ⇌ O=C(CCC=NO)c1ccc(C(F)(F)F)cc1 + O (water) | oxime formation | -12.0 | -10.2 |
| O=CCCC(=O)c1ccc(C(F)(F)F)cc1 + CN (methylamine) ⇌ CN=CCCC(=O)c1ccc(C(F)(F)F)cc1 + O (water) | imine formation with methylamine | -4.9 | -3.7 |
| O=CCCC(=O)c1ccc(C(F)(F)F)cc1 + [H][H] (hydrogen) ⇌ O=C(CCCO)c1ccc(C(F)(F)F)cc1 | hydrogenation of the C=O bond | -16.5 | -7.3 |
| O=CCCC(=O)c1ccc(C(F)(F)F)cc1 + C#N (hydrogen cyanide) ⇌ N#CC(O)(CCC=O)c1ccc(C(F)(F)F)cc1 | addition of hydrogen cyanide to the carbonyl group | -9.1 | 3.0 |
| O=CCCC(=O)c1ccc(C(F)(F)F)cc1 + OO (hydrogen peroxide) ⇌ O=C(O)CCC(=O)c1ccc(C(F)(F)F)cc1 + O (water) | oxidation of the C(=O)-H group with hydrogen peroxide | -88.6 | -87.0 |
| O=CCCC(=O)c1ccc(C(F)(F)F)cc1 + [H][H] (hydrogen) ⇌ O=CCCC(O)c1ccc(C(F)(F)F)cc1 | hydrogenation of the C=O bond | -13.6 | -4.4 |
| O=CCCC(=O)c1ccc(C(F)(F)F)cc1 + O[N+](=O)[O-] (nitric acid) ⇌ O=CCCC(=O)c1ccc(C(F)(F)F)cc1[N+](=O)[O-] + O (water) | nitration of the aromatic ring with nitric acid | -24.6 | -22.8 |
| O=CCCC(=O)c1ccc(Cl)cc1 + CN (methylamine) ⇌ CN=C(CCC=O)c1ccc(Cl)cc1 + O (water) | imine formation with methylamine | 0.2 | 1.4 |
| O=CCCC(=O)c1ccc(Cl)cc1 + C (methane) ⇌ C=O (formaldehyde) + CCCC(=O)c1ccc(Cl)cc1 | exchange of groups with methane | 11.8 | 10.1 |
| O=CCCC(=O)c1ccc(Cl)cc1 + CN (methylamine) ⇌ CN=CCCC(=O)c1ccc(Cl)cc1 + O (water) | imine formation with methylamine | -4.8 | -3.7 |
| O=CCCC(=O)c1ccc(Cl)cc1 + C#N (hydrogen cyanide) ⇌ N#CC(O)CCC(=O)c1ccc(Cl)cc1 | addition of hydrogen cyanide to the carbonyl group | -13.2 | -1.3 |
| O=CCCC(=O)c1ccc(Cl)cc1 + ClCl (chlorine) ⇌ O=CC(Cl)CC(=O)c1ccc(Cl)cc1 + Cl (hydrogen chloride) | chlorination of a saturated carbon | -27.1 | -26.5 |
| O=CCCC(=O)c1ccc(Cl)cc1 + ClCl (chlorine) ⇌ O=CCC(Cl)C(=O)c1ccc(Cl)cc1 + Cl (hydrogen chloride) | chlorination of a saturated carbon | -26.7 | -25.9 |
| O=CCCC(=O)c1ccc(Cl)cc1 + O (water) ⇌ O=C(CCC(O)O)c1ccc(Cl)cc1 | hydration of the carbonyl group | -7.5 | 4.5 |
| O=CCCC(=O)c1ccc(Cl)cc1 + O[N+](=O)[O-] (nitric acid) ⇌ O=CCCC(=O)c1ccc(Cl)cc1[N+](=O)[O-] + O (water) | nitration of the aromatic ring with nitric acid | -24.5 | -22.8 |
| O=CCCC(=O)c1ccc([N+](=O)[O-])cc1 + [H][H] (hydrogen) ⇌ O=C(CCCO)c1ccc([N+](=O)[O-])cc1 | hydrogenation of the C=O bond | -16.3 | -7.7 |
| O=CCCC(=O)c1ccc([N+](=O)[O-])cc1 + CO (methanol) ⇌ COC(O)(CCC=O)c1ccc([N+](=O)[O-])cc1 | addition of methanol to the carbonyl group | -9.9 | 3.8 |
| O=CCCC(=O)c1ccc([N+](=O)[O-])cc1 + O[N+](=O)[O-] (nitric acid) ⇌ O=CCCC(=O)c1ccc([N+](=O)[O-])cc1[N+](=O)[O-] + O (water) | nitration of the aromatic ring with nitric acid | -23.9 | -22.2 |
| O=CCCC(=O)c1ccc([N+](=O)[O-])cc1 + O (water) ⇌ O=C(CCC(O)O)c1ccc([N+](=O)[O-])cc1 | hydration of the carbonyl group | -7.9 | 4.3 |
| O=CCCC(=O)c1ccc([N+](=O)[O-])cc1 + C#N (hydrogen cyanide) ⇌ N#CC(O)(CCC=O)c1ccc([N+](=O)[O-])cc1 | addition of hydrogen cyanide to the carbonyl group | -9.3 | 2.7 |
| O=CCCC(=O)c1ccc([N+](=O)[O-])cc1 + C (methane) ⇌ C=O (formaldehyde) + CCCC(=O)c1ccc([N+](=O)[O-])cc1 | exchange of groups with methane | 11.7 | 10.0 |
| O=CCCC(=O)c1ccc([N+](=O)[O-])cc1 + ClCl (chlorine) ⇌ O=CCCC(=O)c1ccc([N+](=O)[O-])cc1Cl + Cl (hydrogen chloride) | chlorination of the aromatic ring | -25.2 | -24.2 |
| O=CCCC(=O)c1ccc([N+](=O)[O-])cc1 + NO (hydroxylamine) ⇌ O=CCCC(=NO)c1ccc([N+](=O)[O-])cc1 + O (water) | oxime formation | -9.7 | -8.1 |
| O=CCCC(=O)c1ccccc1 + CO (methanol) ⇌ COC(O)CCC(=O)c1ccccc1 | addition of methanol to the carbonyl group | -10.3 | 2.6 |
| O=CCCC(=O)c1ccccc1 + O (water) ⇌ O=CCCC(O)(O)c1ccccc1 | hydration of the carbonyl group | -4.3 | 8.0 |
| O=CCCC(=O)c1ccccc1 + C#N (hydrogen cyanide) ⇌ N#CC(O)(CCC=O)c1ccccc1 | addition of hydrogen cyanide to the carbonyl group | -8.2 | 3.7 |
| O=CCCC(=O)c1ccccc1 + O (water) ⇌ O=C(CCC(O)O)c1ccccc1 | hydration of the carbonyl group | -8.3 | 3.9 |
| O=CCCC(=O)c1ccccc1 + C#N (hydrogen cyanide) ⇌ N#CC(O)CCC(=O)c1ccccc1 | addition of hydrogen cyanide to the carbonyl group | -14.5 | -2.5 |
| O=CCCC(=O)c1ccccc1 + [H][H] (hydrogen) ⇌ O=C(CCCO)c1ccccc1 | hydrogenation of the C=O bond | -16.4 | -7.0 |
| O=CCCC(=O)c1ccccc1 + [H][H] (hydrogen) ⇌ O=CCCC(O)c1ccccc1 | hydrogenation of the C=O bond | -12.5 | -3.2 |
| O=CCCC(=O)c1ccccc1 + ClCl (chlorine) ⇌ O=CCCC(=O)c1ccccc1Cl + Cl (hydrogen chloride) | chlorination of the aromatic ring | -25.9 | -25.0 |
| O=CCCC(=O)c1ccco1 + O (water) ⇌ O=C(CCC(O)O)c1ccco1 | hydration of the carbonyl group | -7.7 | 4.2 |
| O=CCCC(=O)c1ccco1 + CN (methylamine) ⇌ CN=C(CCC=O)c1ccco1 + O (water) | imine formation with methylamine | 0.2 | 1.8 |
| O=CCCC(=O)c1ccco1 + ClCl (chlorine) ⇌ O=CCC(Cl)C(=O)c1ccco1 + Cl (hydrogen chloride) | chlorination of a saturated carbon | -26.4 | -25.7 |
| O=CCCC(=O)c1ccco1 + [H][H] (hydrogen) ⇌ O=CCCC(O)c1ccco1 | hydrogenation of the C=O bond | -12.3 | -3.1 |
| O=CCCC(=O)c1ccco1 + CO (methanol) ⇌ COC(O)(CCC=O)c1ccco1 | addition of methanol to the carbonyl group | -4.5 | 8.5 |
| O=CCCC(=O)c1ccco1 + [H][H] (hydrogen) ⇌ O=C(CCCO)c1ccco1 | hydrogenation of the C=O bond | -16.8 | -7.6 |
| O=CCCC(=O)c1ccco1 + O[N+](=O)[O-] (nitric acid) ⇌ O=CCCC(=O)c1cc([N+](=O)[O-])co1 + O (water) | nitration of the aromatic ring with nitric acid | -25.4 | -23.8 |
| O=CCCC(=O)c1ccco1 + OO (hydrogen peroxide) ⇌ O=C(O)CCC(=O)c1ccco1 + O (water) | oxidation of the C(=O)-H group with hydrogen peroxide | -88.6 | -87.1 |
| O=CCCC(=O)c1cccs1 + ClCl (chlorine) ⇌ O=CCCC(=O)c1cc(Cl)cs1 + Cl (hydrogen chloride) | chlorination of the aromatic ring | -27.2 | -26.6 |
| O=CCCC(=O)c1cccs1 + OO (hydrogen peroxide) ⇌ O=C(O)CCC(=O)c1cccs1 + O (water) | oxidation of the C(=O)-H group with hydrogen peroxide | -88.6 | -87.1 |
| O=CCCC(=O)c1cccs1 + NO (hydroxylamine) ⇌ O=C(CCC=NO)c1cccs1 + O (water) | oxime formation | -12.1 | -10.3 |
| O=CCCC(=O)c1cccs1 + [H][H] (hydrogen) ⇌ O=C(CCCO)c1cccs1 | hydrogenation of the C=O bond | -16.8 | -7.4 |
| O=CCCC(=O)c1cccs1 + NO (hydroxylamine) ⇌ O=CCCC(=NO)c1cccs1 + O (water) | oxime formation | -8.6 | -6.7 |
| O=CCCC(=O)c1cccs1 + C#N (hydrogen cyanide) ⇌ N#CC(O)(CCC=O)c1cccs1 | addition of hydrogen cyanide to the carbonyl group | -5.5 | 6.3 |
| O=CCCC(=O)c1cccs1 + ClCl (chlorine) ⇌ O=CC(Cl)CC(=O)c1cccs1 + Cl (hydrogen chloride) | chlorination of a saturated carbon | -27.2 | -26.5 |
| O=CCCC(=O)c1cccs1 + [H][H] (hydrogen) ⇌ O=CCCC(O)c1cccs1 | hydrogenation of the C=O bond | -11.0 | -2.4 |
| C#CC(=O)CC(=O)C(=O)OC + CN (methylamine) ⇌ C#CC(CC(=O)C(=O)OC)=NC + O (water) | imine formation with methylamine | -5.9 | -4.8 |
| C#CC(=O)CC(=O)C(=O)OC + C (methane) ⇌ C#CC (propyne) + COC(=O)C(=O)CC=O | exchange of groups with methane | 3.9 | 2.4 |
| C#CC(=O)CC(=O)C(=O)OC + ClCl (chlorine) ⇌ C#CC(=O)C(Cl)C(=O)C(=O)OC + Cl (hydrogen chloride) | chlorination of a saturated carbon | -22.8 | -22.1 |
| C#CC(=O)CC(=O)C(=O)OC + C#N (hydrogen cyanide) ⇌ C#CC(=O)CC(O)(C#N)C(=O)OC | addition of hydrogen cyanide to the carbonyl group | -15.8 | -4.0 |
| C#CC(=O)CC(=O)C(=O)OC + O (water) ⇌ C#CC(O)(O)CC(=O)C(=O)OC | hydration of the carbonyl group | -5.8 | 6.6 |
| C#CC(=O)CC(=O)C(=O)OC + C (methane) ⇌ C#CC(=O)CC + COC(=O)C=O | exchange of groups with methane | 7.7 | 5.0 |
| C#CC(=O)CC(=O)C(=O)OC + NO (hydroxylamine) ⇌ C#CC(CC(=O)C(=O)OC)=NO + O (water) | oxime formation | -13.1 | -11.4 |
| C#CC(=O)CC(=O)C(=O)OC + [H][H] (hydrogen) ⇌ C=CC(=O)CC(=O)C(=O)OC | hydrogenation of the C#C bond to C=C | -46.2 | -37.0 |
| C#CC(=O)CC(=O)CC(=O)O + [H][H] (hydrogen) ⇌ C#CC(=O)CC(O)CC(=O)O | hydrogenation of the C=O bond | -19.6 | -10.4 |
| C#CC(=O)CC(=O)CC(=O)O + ClCl (chlorine) ⇌ C#CC(=O)CC(=O)C(Cl)C(=O)O + Cl (hydrogen chloride) | chlorination of a saturated carbon | -21.8 | -21.0 |
| C#CC(=O)CC(=O)CC(=O)O + C (methane) ⇌ C#CC=O (formylacetylene) + CCC(=O)CC(=O)O | exchange of groups with methane | 8.5 | 6.3 |
| C#CC(=O)CC(=O)CC(=O)O + [H][H] (hydrogen) ⇌ C=CC(=O)CC(=O)CC(=O)O | hydrogenation of the C#C bond to C=C | -45.9 | -36.7 |
| C#CC(=O)CC(=O)CC(=O)O + O (water) ⇌ C#CC(O)(O)CC(=O)CC(=O)O | hydration of the carbonyl group | -6.6 | 5.4 |
| C#CC(=O)CC(=O)CC(=O)O + CN (methylamine) ⇌ C#CC(=O)CC(=O)CC(=O)NC + O (water) | condensation of the acid with methylamine | -8.3 | -7.2 |
| C#CC(=O)CC(=O)CC(=O)O + [H][H] (hydrogen) ⇌ C#CC(O)CC(=O)CC(=O)O | hydrogenation of the C=O bond | -17.2 | -8.0 |
| C#CC(=O)CC(=O)CC(=O)O + CN (methylamine) ⇌ C#CC(=O)CC(CC(=O)O)=NC + O (water) | imine formation with methylamine | -1.8 | 0.5 |
| C#CCC(=O)CC(=O)C(C)=O + CO (methanol) ⇌ C#CCC(=O)CC(O)(OC)C(C)=O | addition of methanol to the carbonyl group | -12.4 | 1.5 |
| C#CCC(=O)CC(=O)C(C)=O + C (methane) ⇌ C#CCC(=O)CC(=O)C=O + CC (ethane) | exchange of groups with methane | 11.8 | 11.2 |
| C#CCC(=O)CC(=O)C(C)=O + O (water) ⇌ C#CCC(=O)CC(O)(O)C(C)=O | hydration of the carbonyl group | -9.4 | 2.8 |
| C#CCC(=O)CC(=O)C(C)=O + CN (methylamine) ⇌ C#CCC(CC(=O)C(C)=O)=NC + O (water) | imine formation with methylamine | -1.3 | -0.3 |
| C#CCC(=O)CC(=O)C(C)=O + [H][H] (hydrogen) ⇌ C=CCC(=O)CC(=O)C(C)=O | hydrogenation of the C#C bond to C=C | -40.9 | -32.0 |
| C#CCC(=O)CC(=O)C(C)=O + O (water) ⇌ C#CCC(=O)CC(=O)C(C)(O)O | hydration of the carbonyl group | -7.3 | 5.4 |
| C#CCC(=O)CC(=O)C(C)=O + NO (hydroxylamine) ⇌ C#CCC(=O)CC(=NO)C(C)=O + O (water) | oxime formation | -15.1 | -13.4 |
| C#CCC(=O)CC(=O)C(C)=O + C#N (hydrogen cyanide) ⇌ C#CCC(=O)CC(=O)C(C)(O)C#N | addition of hydrogen cyanide to the carbonyl group | -12.5 | -0.2 |